Calculated bond strengths (gas phase, 298.15 K, machine-learned potential, ±2 kJ/mol):

**COC(=O)CC(=O)NCN**

| bond | radicals formed | bond dissociation enthalpy (kJ/mol) |
| --- | --- | --- |
| C-N | [CH2]NC(=O)CC(=O)OC + amino radical ([NH2]) | 346 |
| C-C | [CH2]C(=O)OC + NCN[C]=O | 354 |
| C-O | methyl radical ([CH3]) + NCNC(=O)CC([O])=O | 376 |
| C-C | CO[C]=O + [CH2]C(=O)NCN | 380 |
| C-H | COC(=O)[CH]C(=O)NCN + hydrogen atom ([H]) | 388 |
| C-H | COC(=O)CC(=O)N[CH]N + hydrogen atom ([H]) | 390 |
| C-N | COC(=O)CC([NH])=O + [CH2]N | 398 |
| C-H | [CH2]OC(=O)CC(=O)NCN + hydrogen atom ([H]) | 418 |
| C-N | COC(=O)C[C]=O + [NH]CN | 419 |
| C-O | methoxy radical (C[O]) + NCNC(=O)C[C]=O | 425 |
| N-H | COC(=O)CC(=O)NC[NH] + hydrogen atom ([H]) | 429 |
| N-H | COC(=O)CC(=O)[N]CN + hydrogen atom ([H]) | 461 |

**CC(=O)OCNC(=O)CN=[N+]=[N-]**

| bond | radicals formed | bond dissociation enthalpy (kJ/mol) |
| --- | --- | --- |
| C-N | [CH2]C(=O)NCOC(C)=O + [N]=[N+]=[N-] | 282 |
| C-C | CC(=O)OCN[C]=O + [CH2]N=[N+]=[N-] | 331 |
| C-O | CC([O])=O + [CH2]NC(=O)CN=[N+]=[N-] | 357 |
| C-H | CC(=O)OCNC(=O)[CH]N=[N+]=[N-] + hydrogen atom ([H]) | 358 |
| C-C | methyl radical ([CH3]) + [N-]=[N+]=NCC(=O)NCO[C]=O | 399 |
| C-H | CC(=O)O[CH]NC(=O)CN=[N+]=[N-] + hydrogen atom ([H]) | 411 |
| C-H | [CH2]C(=O)OCNC(=O)CN=[N+]=[N-] + hydrogen atom ([H]) | 412 |
| C-N | CC(=O)OC[NH] + [N-]=[N+]=NC[C]=O | 418 |
| C-O | acetyl radical (C[C]=O) + [N-]=[N+]=NCC(=O)NC[O] | 421 |
| C-N | [CH2]OC(C)=O + [N-]=[N+]=NCC([NH])=O | 423 |
| N-H | CC(=O)OC[N]C(=O)CN=[N+]=[N-] + hydrogen atom ([H]) | 476 |

**CCOc1cccnc1S(N)(=O)=O**

| bond | radicals formed | bond dissociation enthalpy (kJ/mol) |
| --- | --- | --- |
| C-O | ethyl radical ([CH2]C) + NS(=O)(=O)c1ncccc1[O] | 298 |
| C-S | CCOc1[c]nccc1 + N[S](=O)=O | 316 |
| N-S | CCOc1cccnc1[S](=O)=O + amino radical ([NH2]) | 331 |
| C-C | methyl radical ([CH3]) + [CH2]Oc1cccnc1S(N)(=O)=O | 378 |
| C-H | C[CH]Oc1cccnc1S(N)(=O)=O + hydrogen atom ([H]) | 405 |
| C-O | CC[O] + NS(=O)(=O)c1[c]cccn1 | 429 |
| C-H | [CH2]COc1cccnc1S(N)(=O)=O + hydrogen atom ([H]) | 432 |
| N-H | CCOc1cccnc1S([NH])(=O)=O + hydrogen atom ([H]) | 451 |
| C-H | CCOc1cc[c]nc1S(N)(=O)=O + hydrogen atom ([H]) | 460 |
| C-H | CCOc1[c]ccnc1S(N)(=O)=O + hydrogen atom ([H]) | 471 |
| C-H | CCOc1c[c]cnc1S(N)(=O)=O + hydrogen atom ([H]) | 474 |

**COc1nc2ccc(C)cc2[nH]1**

| bond | radicals formed | bond dissociation enthalpy (kJ/mol) |
| --- | --- | --- |
| C-O | methyl radical ([CH3]) + Cc1ccc2nc([O])[nH]c2c1 | 241 |
| C-H | [CH2]c1ccc2nc(OC)[nH]c2c1 + hydrogen atom ([H]) | 372 |
| N-H | COC1=Nc2ccc(C)cc2[N]1 + hydrogen atom ([H]) | 385 |
| C-H | [CH2]Oc1nc2ccc(C)cc2[nH]1 + hydrogen atom ([H]) | 417 |
| C-C | COc1nc2cc[c]cc2[nH]1 + methyl radical ([CH3]) | 432 |
| C-O | methoxy radical (C[O]) + Cc1ccc2n[c][nH]c2c1 | 466 |
| C-H | COc1nc2c[c]c(C)cc2[nH]1 + hydrogen atom ([H]) | 472 |
| C-H | COc1nc2ccc(C)[c]c2[nH]1 + hydrogen atom ([H]) | 475 |
| C-H | COc1nc2[c]cc(C)cc2[nH]1 + hydrogen atom ([H]) | 478 |

**NC1CC(CO)OC1=O**

| bond | radicals formed | bond dissociation enthalpy (kJ/mol) |
| --- | --- | --- |
| C-H | N[C]1CC(CO)OC1=O + hydrogen atom ([H]) | 337 |
| C-N | amino radical ([NH2]) + O=C1[CH]CC(CO)O1 | 340 |
| C-C | NC1C[CH]OC1=O + [CH2]O | 368 |
| C-H | NC1CC([CH]O)OC1=O + hydrogen atom ([H]) | 401 |
| C-O | [CH2]C1CC(N)C(=O)O1 + hydroxyl radical ([OH]) | 403 |
| C-H | NC1C[C](CO)OC1=O + hydrogen atom ([H]) | 407 |
| C-H | NC1[CH]C(CO)OC1=O + hydrogen atom ([H]) | 421 |
| N-H | [NH]C1CC(CO)OC1=O + hydrogen atom ([H]) | 423 |
| O-H | NC1CC(C[O])OC1=O + hydrogen atom ([H]) | 450 |

**CC#CC1OC1C(C)C**

| bond | radicals formed | bond dissociation enthalpy (kJ/mol) |
| --- | --- | --- |
| C-C | CC#CC1OC1[CH]C + methyl radical ([CH3]) | 365 |
| C-H | [CH2]C#CC1OC1C(C)C + hydrogen atom ([H]) | 379 |
| C-H | CC#CC1OC1[C](C)C + hydrogen atom ([H]) | 398 |
| C-C | CC#CC1[CH]O1 + isopropyl radical (C[CH]C) | 399 |
| C-H | CC#C[C]1OC1C(C)C + hydrogen atom ([H]) | 406 |
| C-H | [CH2]C(C)C1OC1C#CC + hydrogen atom ([H]) | 426 |
| C-H | CC#CC1O[C]1C(C)C + hydrogen atom ([H]) | 427 |
| C-C | methyl radical ([CH3]) + [C]#CC1OC1C(C)C | 526 |
| C-C | [C]#CC + CC(C)C1[CH]O1 | 538 |

**CC#CCc1cccc(C#CC)c1**

| bond | radicals formed | bond dissociation enthalpy (kJ/mol) |
| --- | --- | --- |
| C-H | CC#C[CH]c1cccc(C#CC)c1 + hydrogen atom ([H]) | 328 |
| C-H | [CH2]C#Cc1cccc(CC#CC)c1 + hydrogen atom ([H]) | 369 |
| C-C | [CH2]C#CC + CC#Cc1c[c]ccc1 | 377 |
| C-H | [CH2]C#CCc1cccc(C#CC)c1 + hydrogen atom ([H]) | 380 |
| C-C | [C]#CC + [CH2]c1cccc(C#CC)c1 | 465 |
| C-H | CC#CCc1c[c]cc(C#CC)c1 + hydrogen atom ([H]) | 471 |
| C-H | CC#CCc1[c]ccc(C#CC)c1 + hydrogen atom ([H]) | 473 |
| C-H | CC#CCc1[c]c(C#CC)ccc1 + hydrogen atom ([H]) | 477 |
| C-H | CC#CCc1cc[c]c(C#CC)c1 + hydrogen atom ([H]) | 477 |
| C-C | [C]#Cc1cccc(CC#CC)c1 + methyl radical ([CH3]) | 512 |
| C-C | methyl radical ([CH3]) + [C]#CCc1cccc(C#CC)c1 | 525 |
| C-C | CC#CCc1c[c]ccc1 + [C]#CC | 583 |

**OCCc1ccc(CF)cc1**

| bond | radicals formed | bond dissociation enthalpy (kJ/mol) |
| --- | --- | --- |
| C-C | [CH2]O + [CH2]c1ccc(CF)cc1 | 315 |
| C-H | OCCc1ccc([CH]F)cc1 + hydrogen atom ([H]) | 364 |
| C-H | OC[CH]c1ccc(CF)cc1 + hydrogen atom ([H]) | 375 |
| C-H | O[CH]Cc1ccc(CF)cc1 + hydrogen atom ([H]) | 399 |
| C-O | hydroxyl radical ([OH]) + [CH2]Cc1ccc(CF)cc1 | 400 |
| C-F | [CH2]c1ccc(CCO)cc1 + fluorine atom ([F]) | 413 |
| C-C | OCCc1cc[c]cc1 + [CH2]F | 433 |
| C-C | [CH2]CO + FCc1cc[c]cc1 | 435 |
| O-H | [O]CCc1ccc(CF)cc1 + hydrogen atom ([H]) | 443 |
| C-H | OCCc1c[c]c(CF)cc1 + hydrogen atom ([H]) | 471 |
| C-H | OCCc1[c]cc(CF)cc1 + hydrogen atom ([H]) | 472 |